Computed positions (Å), relaxed molecules. Atoms in the order of the SMILES, hydrogens last

C=C[C@H](OC/C=C/N)c1ccc(Cl)cc1

Bonds of each atom but hydrogen, with their lengths:
C1: C2 1.330, H16 1.080, H17 1.079
C2: C1 1.330, C3 1.501, H18 1.085
C3: C2 1.501, O4 1.411, C9 1.517, H19 1.097
O4: C3 1.411, C5 1.429
C5: O4 1.429, C6 1.492, H20 1.096, H21 1.088
C6: C5 1.492, C7 1.337, H22 1.084
C7: C6 1.337, N8 1.390, H23 1.085
N8: C7 1.390, H24 1.006, H25 1.006
C9: C3 1.517, C10 1.391, C15 1.395
C10: C9 1.391, C11 1.392, H26 1.082
C11: C10 1.392, C12 1.386, H27 1.080
C12: C11 1.386, Cl13 1.733, C14 1.391
Cl13: C12 1.733
C14: C12 1.391, C15 1.387, H28 1.081
C15: C9 1.395, C14 1.387, H29 1.082

atom x y z
C1 0.722 1.424 -3.318
C2 1.219 0.934 -2.186
C3 0.430 0.168 -1.164
O4 -0.896 0.035 -1.629
C5 -1.728 -0.767 -0.788
C6 -1.244 -2.170 -0.633
C7 -0.859 -2.656 0.552
N8 -0.313 -3.913 0.784
C9 0.492 0.865 0.182
C10 1.201 0.311 1.243
C11 1.263 0.957 2.475
C12 0.596 2.161 2.635
Cl13 0.656 2.971 4.166
C14 -0.123 2.732 1.590
C15 -0.167 2.080 0.367
H16 -0.317 1.280 -3.575
H17 1.350 1.972 -4.003
H18 2.263 1.083 -1.933
H19 0.883 -0.824 -1.043
H20 -1.826 -0.300 0.199
H21 -2.700 -0.734 -1.276
H22 -1.187 -2.787 -1.523
H23 -0.902 -2.022 1.431
H24 -0.481 -4.588 0.057
H25 -0.498 -4.292 1.697
H26 1.703 -0.638 1.111
H27 1.816 0.533 3.300
H28 -0.634 3.672 1.741
H29 -0.719 2.510 -0.458

C#CCCC(=O)O/N=C\[S@](C)=O

Bonds of each atom but hydrogen, with their lengths:
C1: C2 1.204, H13 1.062
C2: C1 1.204, C3 1.461
C3: C2 1.461, C4 1.526, H14 1.090, H15 1.089
C4: C3 1.526, C5 1.501, H16 1.090, H17 1.089
C5: C4 1.501, O6 1.194, O7 1.381
O6: C5 1.194
O7: C5 1.381, N8 1.411
N8: O7 1.411, C9 1.271
C9: N8 1.271, S10 1.805, H18 1.085
S10: C9 1.805, C11 1.801, O12 1.476
C11: S10 1.801, H19 1.088, H20 1.087, H21 1.087
O12: S10 1.476

atom x y z
C1 -4.806 -0.258 1.430
C2 -3.992 0.043 0.595
C3 -2.978 0.395 -0.396
C4 -1.573 0.221 0.174
C5 -0.542 0.557 -0.864
O6 -0.765 0.898 -1.986
O7 0.788 0.470 -0.502
N8 0.991 0.012 0.817
C9 2.236 0.011 1.074
S10 3.576 0.622 0.031
C11 3.567 -0.785 -1.093
O12 4.785 0.511 0.871
H13 -5.535 -0.520 2.156
H14 -3.096 -0.227 -1.283
H15 -3.120 1.425 -0.721
H16 -1.411 -0.800 0.519
H17 -1.419 0.852 1.048
H18 2.550 -0.315 2.060
H19 3.744 -1.693 -0.521
H20 4.384 -0.611 -1.789
H21 2.616 -0.813 -1.619

C#CN(C(=O)O)C(F)F

Bonds of each atom but hydrogen, with their lengths:
C1: C2 1.201, H10 1.060
C2: C1 1.201, N3 1.356
N3: C2 1.356, C4 1.388, C7 1.430
C4: N3 1.388, O5 1.202, O6 1.334
O5: C4 1.202
O6: C4 1.334, H11 0.964
C7: N3 1.430, F8 1.345, F9 1.344, H12 1.084
F8: C7 1.345
F9: C7 1.344

atom x y z
C1 1.417 1.919 -0.611
C2 0.710 0.994 -0.316
N3 -0.134 -0.026 -0.022
C4 0.227 -1.098 0.782
O5 -0.501 -2.020 1.037
O6 1.478 -0.959 1.223
C7 -1.447 -0.017 -0.589
F8 -2.093 1.105 -0.225
F9 -1.368 0.000 -1.931
H10 2.049 2.732 -0.862
H11 1.653 -1.736 1.766
H12 -1.988 -0.893 -0.251